**Isomers (calculated, gas phase, 298.15 K)**

C13H17N5O (±0.8 kcal/mol)

| isomer | relative enthalpy (kcal/mol) |
| --- | --- |
| O=C(Nc1ncc[nH]1)n1cnc2c1CCCCCC2 | 0.0 |
| Oc1cncc2nc(CC[C@@H]3CCCCN3)nnc12 | 41.7 |
| C[C@@]12NCC[C@@H]1CO[C@@H](Cc1cncnn1)[C@@H]2C#N | 54.6 |
| N#C[C@@H]1[C@@H](NN)C[C@@H]2NCC[C@@]21Oc1cccnc1 | 59.1 |
| C=Cc1cnc(N(C)C)cc1CNc1nocc1N | 73.5 |
| C#CN(C(=O)Nc1cncnn1)C1CCCCCC1 | 74.1 |
| C#C[C@@H]1C[C@@H](NN)N(CC(=O)c2ccncc2)CN1 | 99.1 |
| CNc1c(NN)ccnc1C#C[C@@H]1CNC[C@H]2O[C@@H]12 | 109.3 |

C12H17N3O (±0.3 kcal/mol)

| isomer | relative enthalpy (kcal/mol) |
| --- | --- |
| O=C(C1C[C@@H]2CCCC[C@H]2C1)n1cnnc1 | 0.0 |
| O=C([C@H]1C[C@H]2CCCC[C@H]2C1)n1cnnc1 | 0.6 |
| O=C([C@@H]1C[C@H]2CCCC[C@H]2C1)n1cnnc1 | 0.9 |

C11H14O (±0.2 kcal/mol)

| isomer | relative enthalpy (kcal/mol) |
| --- | --- |
| C#CC/C=C/[C@@H]1C[C@@H]1CC(C)=O | 0.0 |
| C#CC/C=C/[C@@H]1C[C@H]1CC(C)=O | 0.5 |
| C#CC/C=C\[C@@H]1C[C@H]1CC(C)=O | 0.5 |
| C#CC/C=C\[C@@H]1C[C@@H]1CC(C)=O | 0.8 |

C6H11NO2 (±0.19 kcal/mol)

| isomer | relative enthalpy (kcal/mol) |
| --- | --- |
| C=C[C@@H](O)OC/C=C\N | 0.0 |
| C=C[C@@H](O)OC/C=C/N | 0.9 |